Proton affinities of O=C(CC(F)(F)F)OCO, computed (gas phase, 298.15 K, ±2 kJ/mol)

{"ion_formed": "OCOC(=[OH+])CC(F)(F)F", "atom": "O", "proton_affinity_kj_per_mol": 789.5}